**Bonds broken and formed, calculated (gas phase, 298.15 K, bond dissociation enthalpies in kJ/mol, ±2 kJ/mol)**

ON=Cc1cc[nH]n1 + CCl → Cc1cc(C=NO)n[nH]1 + Cl: ΔH -45.9 kJ/mol
  broken: C-H in ON=Cc1cc[nH]n1 500.9, C-Cl in CCl 349.7
  formed: C-C in Cc1cc(C=NO)n[nH]1 465.4, H-Cl in Cl 431.1

ON=Cc1cccc(O)c1 + CCl → CC=NO + Oc1cccc(Cl)c1: ΔH 5.8 kJ/mol
  broken: C-C in ON=Cc1cccc(O)c1 470.7, C-Cl in CCl 349.7
  formed: C-C in CC=NO 409.8, C-Cl in Oc1cccc(Cl)c1 404.8